Bonds broken and formed, calculated (gas phase, 298.15 K, bond dissociation enthalpies in kcal/mol, machine-learned potential, ±0.5 kcal/mol)

O=C(O)C(=O)CC(F)F + Cl (hydrogen chloride) → FC(F)CCl + O=CC(=O)O: ΔH 15.1 kcal/mol
  broken: C-C in O=C(O)C(=O)CC(F)F 87.1, Cl-H in Cl (hydrogen chloride) 103.0
  formed: C-Cl in FC(F)CCl 83.8, C-H in O=CC(=O)O 91.2

CC(C=O)CCS + C (methane) → CCCS + CCC=O (propanal): ΔH 3.8 kcal/mol
  broken: C-C in CC(C=O)CCS 78.1, C-H in C (methane) 104.7
  formed: C-C in CCCS 88.8, C-H in CCC=O (propanal) 90.2